Relaxed molecules, computed positions (Å). Atoms in the order of the SMILES, hydrogens last

CN(C)N1CCCO1

Positions:
C1 -0.264 -0.423 -2.452
N2 0.493 -0.167 -1.236
C3 0.707 1.265 -1.052
N4 -0.132 -0.823 -0.171
C5 0.759 -0.927 0.997
C6 -0.139 -0.657 2.190
C7 -1.033 0.420 1.609
O8 -1.313 -0.037 0.297
H9 0.312 -0.064 -3.304
H10 -0.418 -1.494 -2.544
H11 -1.237 0.079 -2.443
H12 -0.237 1.810 -0.959
H13 1.247 1.636 -1.920
H14 1.317 1.455 -0.172
H15 1.194 -1.923 0.993
H16 1.566 -0.194 0.947
H17 0.418 -0.336 3.067
H18 -0.730 -1.537 2.438
H19 -1.987 0.530 2.121
H20 -0.520 1.388 1.591

Angles: C1–N2–C3 111°, C1–N2–N4 109°, C3–N2–N4 115°, N2–N4–C5 112°, N2–N4–O8 110°, C5–N4–O8 105°, N4–C5–C6 105°, C5–C6–C7 100°, C6–C7–O8 104°, N4–O8–C7 108°

CO/C(CC(F)F)=N/CCC#N

Positions:
C1 0.579 2.373 -1.505
O2 -0.348 1.885 -0.537
C3 -0.215 0.589 -0.196
C4 -1.288 0.229 0.794
C5 -2.625 0.088 0.110
F6 -2.589 -0.966 -0.753
F7 -3.581 -0.186 1.031
N8 0.694 -0.123 -0.716
C9 0.831 -1.517 -0.360
C10 2.032 -1.691 0.574
C11 1.799 -1.007 1.846
N12 1.557 -0.450 2.829
H13 1.596 2.293 -1.129
H14 0.499 1.805 -2.429
H15 0.309 3.412 -1.664
H16 -1.359 1.031 1.527
H17 -1.073 -0.695 1.322
H18 -2.928 0.970 -0.451
H19 -0.060 -1.948 0.099
H20 1.032 -2.076 -1.271
H21 2.921 -1.267 0.110
H22 2.215 -2.746 0.771

Double bond: C3=N8
Triple bond: C11#N12

Angles: C1–O2–C3 116°, O2–C3–C4 109°, O2–C3–N8 121°, C4–C3–N8 130°, C3–C4–C5 111°, C4–C5–F6 110°, C4–C5–F7 110°, F6–C5–F7 107°, C3–N8–C9 121°, N8–C9–C10 110°, C9–C10–C11 111°, C10–C11–N12 177°